Reaction enthalpies from bond strengths, calculated (gas phase, 298.15 K, bond dissociation enthalpies in kcal/mol, ±0.5 kcal/mol):

N#CC1CC(=O)N(N)C1 + BrBr (bromine) → N#CC1CC(=O)N(Br)C1 + NBr: ΔH 16.2 kcal/mol
  broken: N-N in N#CC1CC(=O)N(N)C1 76.4, Br-Br in BrBr (bromine) 46.0
  formed: N-Br in N#CC1CC(=O)N(Br)C1 54.1, N-Br in NBr 52.1